Computed reaction enthalpies from bond strengths (isolated molecules, 298.15 K, bond dissociation enthalpies in kJ/mol, machine-learned potential, ±2 kJ/mol):

NC(=S)Cc1cccs1 + CCl (chloromethane) -> CCC(N)=S + Clc1cccs1 (2-chlorothiophene); broken C-C in NC(=S)Cc1cccs1 414.2, C-Cl in CCl (chloromethane) 349.7; formed C-C in CCC(N)=S 334.4, C-Cl in Clc1cccs1 (2-chlorothiophene) 409.4; ΔH 763.9 - 743.8 = 20.1 kJ/mol

C#CCCC(=S)OCO + [H][H] (hydrogen) -> OCO + C#CCCC=S; broken O-C in C#CCCC(=S)OCO 396.2, H-H in [H][H] (hydrogen) 435.4; formed O-H in OCO 439.4, C-H in C#CCCC=S 383.8; ΔH 831.6 - 823.2 = 8.4 kJ/mol